# Geometry (computed, gas phase, Å, at the energy minimum)

## NS(=O)(=O)[C@H]1CCCc2nncnc2S1, C7H10N4O2S2

Rotational constants (GHz): 0.821, 0.453, 0.394

25
NS(=O)(=O)[C@H]1CCCc2nncnc2S1
N 2.75 -0.27 1.59
S 1.99 0.66 0.50
O 1.76 -0.15 -0.65
O 2.71 1.89 0.43
C 0.38 1.08 1.19
C -0.39 2.06 0.30
C -0.87 1.56 -1.06
C -1.88 0.41 -1.00
C -1.27 -0.95 -0.85
N -1.36 -1.76 -1.89
N -0.86 -3.00 -1.81
C -0.31 -3.37 -0.66
N -0.16 -2.61 0.44
C -0.64 -1.39 0.33
S -0.50 -0.38 1.78
H 2.29 -1.16 1.76
H 3.04 0.21 2.42
H 0.62 1.60 2.13
H 0.26 2.92 0.15
H -1.25 2.39 0.88
H -0.02 1.27 -1.69
H -1.35 2.40 -1.55
H -2.45 0.38 -1.93
H -2.58 0.58 -0.18
H 0.07 -4.38 -0.62

## O=C(CCCO)C[C@H](O)Cl, C6H11ClO3

Rotational constants (GHz): 2.433, 0.504, 0.476

21
O=C(CCCO)C[C@H](O)Cl
O 0.82 1.17 0.11
C -0.17 0.51 -0.13
C -0.52 -0.74 0.64
C 0.58 -1.24 1.56
C 1.76 -1.81 0.80
O 1.28 -2.86 -0.03
C -1.13 0.92 -1.23
C -1.38 2.42 -1.23
O -0.26 3.18 -1.39
Cl -2.23 2.82 0.35
H -0.81 -1.51 -0.08
H -1.42 -0.49 1.20
H 0.18 -2.01 2.20
H 0.93 -0.42 2.19
H 2.51 -2.18 1.51
H 2.23 -1.03 0.19
H 2.02 -3.25 -0.49
H -0.67 0.66 -2.18
H -2.07 0.38 -1.14
H -2.10 2.71 -1.99
H 0.44 2.78 -0.84